Electron affinities of radicals (computed, isolated molecules, 298.15 K, ±1.8 kJ/mol)

| radical | anion | electron affinity (kJ/mol) |
| --- | --- | --- |
| O=C[CH]C1CC1 | O=C[CH-]C1CC1 | 155 |
| O=C[CH]C1CO1 | O=C[CH-]C1CO1 | 204 |